Tautomeric equilibria (calculated, gas phase, 298.15 K, ±1.7 kJ/mol)

{"tautomer_a": "O=C(CC1CO1)SCO", "tautomer_b": "OCSC(O)=CC1CO1", "delta_h_a_to_b_kj_per_mol": 58, "delta_g_a_to_b_kj_per_mol": 61, "b_at_equilibrium": "<1"}
{"tautomer_a": "Oc1ccc(F)s1", "tautomer_b": "O=C1CC=C(F)S1", "delta_h_a_to_b_kj_per_mol": -35, "delta_g_a_to_b_kj_per_mol": -34, "b_at_equilibrium": ">99"}
{"tautomer_a": "COCCC(=O)N(C)C", "tautomer_b": "COCC=C(O)N(C)C", "delta_h_a_to_b_kj_per_mol": 82, "delta_g_a_to_b_kj_per_mol": 88, "b_at_equilibrium": "<1"}